Bonds broken and formed, computed (isolated molecules, 298.15 K, bond dissociation enthalpies in kJ/mol, ±2 kJ/mol)

CCC1C2C=CC=CC21 + methane (C) → ethane (CC) + CC1C2C=CC=CC12: ΔH 12.5 kJ/mol
  broken: C-C in CCC1C2C=CC=CC21 360.3, C-H in methane (C) 438.0
  formed: C-C in ethane (CC) 376.5, C-H in CC1C2C=CC=CC12 409.3

COc1ccc(N)nn1 + chlorine (ClCl) → COc1nnc(N)cc1Cl + hydrogen chloride (Cl): ΔH -113.6 kJ/mol
  broken: C-H in COc1ccc(N)nn1 471.9, Cl-Cl in chlorine (ClCl) 242.0
  formed: C-Cl in COc1nnc(N)cc1Cl 396.4, H-Cl in hydrogen chloride (Cl) 431.1

C#CCCSCF + chlorine (ClCl) → FCSCCl + chloromethylacetylene (C#CCCl): ΔH -67.4 kJ/mol
  broken: C-C in C#CCCSCF 304.4, Cl-Cl in chlorine (ClCl) 242.0
  formed: C-Cl in FCSCCl 322.5, C-Cl in chloromethylacetylene (C#CCCl) 291.3

NC(O)C[N+](=O)[O-] + chloromethane (CCl) → nitromethane (C[N+](=O)[O-]) + NC(O)CCl: ΔH -3.6 kJ/mol
  broken: N-C in NC(O)C[N+](=O)[O-] 262.5, C-Cl in chloromethane (CCl) 349.7
  formed: N-C in nitromethane (C[N+](=O)[O-]) 253.2, C-Cl in NC(O)CCl 362.6

CS(=O)(=O)CC(=O)Cl + chlorine (ClCl) → CS(=O)(=O)C(Cl)C(=O)Cl + hydrogen chloride (Cl): ΔH -90.6 kJ/mol
  broken: C-H in CS(=O)(=O)CC(=O)Cl 410.6, Cl-Cl in chlorine (ClCl) 242.0
  formed: C-Cl in CS(=O)(=O)C(Cl)C(=O)Cl 312.1, H-Cl in hydrogen chloride (Cl) 431.1